## Acidities (calculated, isolated molecules, 298.15 K, ±0.02 eV)

### Cc1cc[nH]c1

ion formed: atom, deprotonation enthalpy (eV)
Cc1cc[n-]c1: N, 15.616

### Cc1cc[nH]c1C(F)F

Cc1cc[n-]c1C(F)F: N, 15.176

### Cc1ccc(C(=O)Nc2cnc(P(C)C)c(OC(F)(F)F)c2N)s1

Cc1ccc(C(=O)[N-]c2cnc(P(C)C)c(OC(F)(F)F)c2N)s1: N, 14.211
Cc1ccc(C(=O)Nc2cnc(P(C)C)c(OC(F)(F)F)c2[NH-])s1: N, 14.506